**Tautomeric equilibria (computed, isolated molecules, 298.15 K, from a machine-learned potential, ±0.02 eV)**

| tautomer A | tautomer B | ΔH (A to B) (eV) | ΔG (A to B) (eV) |
| --- | --- | --- | --- |
| CP(C)CNC(=O)C[Si](C)(C)C | CP(C)CNC(O)=C[Si](C)(C)C | 1.048 | 1.016 |
| CP(C)CNC(=O)C[Si](C)(C)C | CP(C)CN=C(O)C[Si](C)(C)C | 0.565 | 0.578 |